## Conformers, calculated (isolated molecules, atoms numbered as in the SMILES, hydrogens last, ±0.4 kJ/mol)

### N#C[C@@](N)(Cc1ccco1)[N+](=O)[O-]

conformer	shape	energy above the lowest (kJ/mol)
1	C2-C3-N4-H14 -63°; C2-C3-C5-C6 171°; C3-C5-C6-C7 -100°; C2-C3-N11-O12 -59°	0.00
2	C2-C3-N4-H14 -59°; C2-C3-C5-C6 -179°; C3-C5-C6-C7 97°; C2-C3-N11-O12 127°	1.56
3	C2-C3-N4-H14 -174°; C2-C3-C5-C6 61°; C3-C5-C6-C7 -90°; C2-C3-N11-O12 -20°	8.18
4	C2-C3-N4-H14 177°; C2-C3-C5-C6 -67°; C3-C5-C6-C7 88°; C2-C3-N11-O12 137°	8.23
5	C2-C3-N4-H14 92°; C2-C3-C5-C6 -178°; C3-C5-C6-C7 -90°; C2-C3-N11-O12 95°	18.20

### CC(=O)C/C=C/C=C/[C@@H]1CO1

conformer	shape	energy above the lowest (kJ/mol)
1	C1-C2-C4-C5 -79°; C2-C4-C5-C6 113°; C5-C6-C7-C8 180°; C7-C8-C9-C10 68°	0.00
2	C1-C2-C4-C5 -85°; C2-C4-C5-C6 113°; C5-C6-C7-C8 180°; C7-C8-C9-C10 66°	0.01
3	C1-C2-C4-C5 -166°; C2-C4-C5-C6 131°; C5-C6-C7-C8 -179°; C7-C8-C9-C10 68°	0.43
4	C1-C2-C4-C5 -49°; C2-C4-C5-C6 -108°; C5-C6-C7-C8 -179°; C7-C8-C9-C10 69°	1.49

### CC(=O)C/C=C/C=C\[C@@H]1CO1

conformer	shape	energy above the lowest (kJ/mol)
1	C1-C2-C4-C5 82°; C2-C4-C5-C6 -114°; C5-C6-C7-C8 179°; C7-C8-C9-C10 -151°	0.00
2	C1-C2-C4-C5 -166°; C2-C4-C5-C6 131°; C5-C6-C7-C8 -180°; C7-C8-C9-C10 -152°	0.21
3	C1-C2-C4-C5 -85°; C2-C4-C5-C6 113°; C5-C6-C7-C8 179°; C7-C8-C9-C10 -151°	0.25
4	C1-C2-C4-C5 164°; C2-C4-C5-C6 -132°; C5-C6-C7-C8 178°; C7-C8-C9-C10 -151°	0.46
5	C1-C2-C4-C5 84°; C2-C4-C5-C6 -112°; C5-C6-C7-C8 180°; C7-C8-C9-C10 83°	3.27